Electron affinities of radicals (computed, isolated molecules, 298.15 K, from a machine-learned potential, ±1.9 kJ/mol)

radical: anion; electron affinity (kJ/mol)
- NC(=O)[CH]C=CC1CC1: NC(=O)[CH-]C=CC1CC1; 149
- N#C[CH]C=CCC1CC1: N#C[CH-]C=CCC1CC1; 168
- N#C[CH]CC=CBr: N#C[CH-]CC=CBr; 169
- NC(=O)[CH]C=CCO: NC(=O)[CH-]C=CCO; 179
- NC(=O)[CH]C=CCl: NC(=O)[CH-]C=CCl; 186
- N#C[CH]C=CCCO: N#C[CH-]C=CCCO; 190
- N#CCC=C[CH]C(N)=O: N#CCC=C[CH-]C(N)=O; 192
- N#C[CH]C=CCF: N#C[CH-]C=CCF; 202
- N#C[CH]C=CCC(N)=O: N#C[CH-]C=CCC(N)=O; 204
- NC(=O)[CH]C=CC(=O)O: NC(=O)[CH-]C=CC(=O)O; 234
- N#CCC=CCC[O]: N#CCC=CCC[O-]; 235
- NC(=O)[CH]C=CC=O: NC(=O)[CH-]C=CC=O; 251
- [NH]C(=O)C=CC[SiH3]: [NH-]C(=O)C=CC[SiH3]; 283
- [NH]C(=O)CC=CC1CC1: [NH-]C(=O)CC=CC1CC1; 284
- [NH]C(=O)CC=CCl: [NH-]C(=O)CC=CCl; 299
- N#C[CH]C=C[N+](=O)[O-]: N#C[CH-]C=C[N+](=O)[O-]; 305
- N#CCC=CCC([NH])=O: N#CCC=CCC([NH-])=O; 310
- [NH]C(=O)CC=CC=O: [NH-]C(=O)CC=CC=O; 323
- [NH]C(=O)CC=CCO: [NH-]C(=O)CC=CCO; 331
- NC(=O)CC=CC([O])=O: NC(=O)CC=CC(=O)[O-]; 398